# Calculated heats of reaction (isolated molecules, 298.15 K, machine-learned potential, ±0.7 kcal/mol)

reaction: type; heat of reaction (kcal/mol); Gibbs energy of reaction (kcal/mol)
- CS(=O)(=O)c1cc(CN)ccn1 + ClCl → CS(=O)(=O)c1cc(CN)c(Cl)cn1 + Cl: chlorination of the aromatic ring; -28.2; -27.5
- CS(=O)(=O)c1cc(CN)ccn1 + C → CN + Cc1ccnc(S(C)(=O)=O)c1: exchange of groups with methane; 4.1; 1.6
- CS(=O)(=O)c1cc(CN)ccn1 + ClCl → CS(=O)(=O)c1cc(CN)cc(Cl)n1 + Cl: chlorination of the aromatic ring; -30.1; -29.5
- CS(=O)(=O)c1cc(CN)ccn1 + ClCl → NCc1ccnc(S(=O)(=O)CCl)c1 + Cl: chlorination of a saturated carbon; -23.4; -22.6
- C=Cn1c(OC)cc(N(O)C(F)F)c1C(F)(F)F + Cl → COc1cc(N(O)C(F)F)c(C(F)(F)F)n1CCCl: addition of hydrogen chloride to the C=C bond; -15.9; -5.2
- C=Cn1c(OC)cc(N(O)C(F)F)c1C(F)(F)F + Br → COc1cc(N(O)C(F)F)c(C(F)(F)F)n1C(C)Br: addition of hydrogen bromide to the C=C bond; -17.4; -6.3
- C=Cn1c(OC)cc(N(O)C(F)F)c1C(F)(F)F + ClCl → C=Cn1c(OC)c(Cl)c(N(O)C(F)F)c1C(F)(F)F + Cl: chlorination of the aromatic ring; -21.9; -21.9
- C=Cn1c(OC)cc(N(O)C(F)F)c1C(F)(F)F + BrBr → COc1cc(N(O)C(F)F)c(C(F)(F)F)n1C(Br)CBr: addition of bromine to the C=C bond; -26.9; -14.8
- CC#CCC(=O)OC(C)C[SiH3] + [H][H] → CC=CCC(=O)OC(C)C[SiH3]: hydrogenation of the C#C bond to C=C; -39.7; -30.4
- CC#CCC(=O)OC(C)C[SiH3] + C → C#CCC(=O)OC(C)C[SiH3] + CC: exchange of groups with methane; 7.6; 7.2
- CC#CCC(=O)OC(C)C[SiH3] + ClCl → CC#CC(Cl)C(=O)OC(C)C[SiH3] + Cl: chlorination of a saturated carbon; -23.3; -22.9
- CC#CCC(=O)OC(C)C[SiH3] + C → CC + CC#CCC(=O)OCC[SiH3]: exchange of groups with methane; 6.9; 5.4
- CN(C)c1cccc(C=CCCN)c1 + C=CC=C → CN(C)c1cccc(C2CC=CCC2CCN)c1: Diels-Alder reaction with 1,3-butadiene; -36.2; -20.9
- CN(C)c1cccc(C=CCCN)c1 + O → CN(C)c1cccc(CC(O)CCN)c1: addition of water to the C=C bond; -9.4; 2.5
- CN(C)c1cccc(C=CCCN)c1 + ClCl → CN(C)c1cccc(C=CCC(N)Cl)c1 + Cl: chlorination of a saturated carbon; -35.7; -35.0
- CN(C)c1cccc(C=CCCN)c1 + ClCl → CN(C)c1cc(Cl)cc(C=CCCN)c1 + Cl: chlorination of the aromatic ring; -30.3; -29.7
- NCCC=CCCO + O → NCCC(O)CCCO: addition of water to the C=C bond; -11.6; -0.5
- NCCC=CCCO → C=CC=CCCN + O: loss of water; 5.0; -6.4
- NCCC=CCCO + ClCl → NC(Cl)CC=CCCO + Cl: chlorination of a saturated carbon; -37.2; -36.3
- NCCC=CCCO + O → NCCCC(O)CCO: addition of water to the C=C bond; -10.4; 0.7
- c1cc2c(nn1)CCS2 + ClCl → ClC1CSc2ccnnc21 + Cl: chlorination of a saturated carbon; -27.5; -26.9
- c1cc2c(nn1)CCS2 + OO → O=S1CCc2nnccc21 + O: oxidation of the sulfur atom with hydrogen peroxide; -44.8; -43.6
- c1cc2c(nn1)CCS2 + ClCl → Clc1cnnc2c1SCC2 + Cl: chlorination of the aromatic ring; -28.7; -28.3
- c1cc2c(nn1)CCS2 + ClCl → ClC1Cc2nnccc2S1 + Cl: chlorination of a saturated carbon; -28.0; -27.4
- CC(=O)OCNCO + O → CC(=O)O + OCNCO: hydrolysis of the C(=O)-O bond; 2.8; 1.8
- CC(=O)OCNCO + ClCl → CC(=O)OCNC(O)Cl + Cl: chlorination of a saturated carbon; -36.1; -34.2
- CC(=O)OCNCO + ClCl → CC(=O)OC(Cl)NCO + Cl: chlorination of a saturated carbon; -30.1; -29.4
- CC(=O)OCNCO + C → CC + O=COCNCO: exchange of groups with methane; 10.0; 9.8